**Calculated bonds broken and formed (isolated molecules, 298.15 K, bond dissociation enthalpies in kJ/mol, machine-learned potential, ±2 kJ/mol)**

C=NOC(=O)CC#N + chloromethane (CCl) → acetonitrile (CC#N) + C=NOC(=O)CCl: ΔH -10 kJ/mol
  broken: C-C in C=NOC(=O)CC#N 471, C-Cl in chloromethane (CCl) 350
  formed: C-C in acetonitrile (CC#N) 512, C-Cl in C=NOC(=O)CCl 319

C=NOC(=O)CC(=O)O + hydrogen sulfide (S) → C=NOC(=O)CS + formic acid (O=CO): ΔH 42 kJ/mol
  broken: C-C in C=NOC(=O)CC(=O)O 363, S-H in hydrogen sulfide (S) 380
  formed: C-S in C=NOC(=O)CS 289, C-H in formic acid (O=CO) 412

C=NOC(=O)CC(=O)OC + ammonia (N) → CON + C=NOC(=O)CC=O: ΔH 264 kJ/mol
  broken: O-C in C=NOC(=O)CC(=O)OC 421, N-H in ammonia (N) 449
  formed: O-N in CON 231, C-H in C=NOC(=O)CC=O 375

C=NOC(=O)CC(C)=O + methane (C) → acetone (CC(C)=O) + C=NOC(C)=O: ΔH 2 kJ/mol
  broken: C-C in C=NOC(=O)CC(C)=O 329, C-H in methane (C) 438
  formed: C-C in acetone (CC(C)=O) 352, C-H in C=NOC(C)=O 413

C=NOC(=O)CC(N)=O + methane (C) → CC(=O)CC(N)=O + C=NO: ΔH 33 kJ/mol
  broken: C-O in C=NOC(=O)CC(N)=O 306, C-H in methane (C) 438
  formed: C-C in CC(=O)CC(N)=O 360, O-H in C=NO 351